**Calculated deprotonation enthalpies (isolated molecules, 298.15 K, ±2 kJ/mol)**

CC(=O)CC(C)N=[N+]=[N-]

ion formed                   atom  deprotonation enthalpy (kJ/mol)
CC(=O)[CH-]C(C)N=[N+]=[N-]   C     1482
[CH2-]C(=O)CC(C)N=[N+]=[N-]  C     1501

CC(=O)CCCN=[N+]=[N-]

ion formed                 atom  deprotonation enthalpy (kJ/mol)
CC(=O)[CH-]CCN=[N+]=[N-]   C     1498
[CH2-]C(=O)CCCN=[N+]=[N-]  C     1515

CC(CCO)N=[N+]=[N-]

ion formed             atom  deprotonation enthalpy (kJ/mol)
CC(CC[O-])N=[N+]=[N-]  O     1541